Conformers, calculated (isolated molecules, atoms numbered as in the SMILES, hydrogens last, from a machine-learned potential, ±0.4 kJ/mol):

CN(CBr)c1cnc(C(=O)O)cn1:

| conformer | shape | relative energy (kJ/mol) |
| --- | --- | --- |
| 1 | C1-N2-C3-Br4 72°; C1-N2-C5-C6 10°; N7-C8-C9-O10 180°; C8-C9-O11-H20 0°; hydrogen bond O11-H···N7 2.03 Å | 0.0 |
| 2 | C1-N2-C3-Br4 80°; C1-N2-C5-C6 -162°; N7-C8-C9-O10 180°; C8-C9-O11-H20 0°; hydrogen bond O11-H···N7 2.03 Å | 0.9 |
| 3 | C1-N2-C3-Br4 72°; C1-N2-C5-C6 11°; N7-C8-C9-O10 -178°; C8-C9-O11-H20 180° | 9.4 |
| 4 | C1-N2-C3-Br4 80°; C1-N2-C5-C6 -163°; N7-C8-C9-O10 179°; C8-C9-O11-H20 180° | 10.8 |
| 5 | C1-N2-C3-Br4 80°; C1-N2-C5-C6 -164°; N7-C8-C9-O10 -2°; C8-C9-O11-H20 180° | 15.0 |

CN(CC#Cc1cccc2ccncc12)[C@@H](O)Cc1ncccn1:

| conformer | shape | relative energy (kJ/mol) |
| --- | --- | --- |
| 1 | C1-N2-C3-C4 -65°; C1-N2-C16-O17 53°; N2-C16-O17-H37 102°; N2-C16-C18-C19 -79°; C16-C18-C19-N20 -53°; hydrogen bond O17-H···N20 1.92 Å | 0.0 |
| 2 | C1-N2-C3-C4 -62°; C1-N2-C16-O17 177°; N2-C16-O17-H37 78°; N2-C16-C18-C19 -51°; C16-C18-C19-N20 -56°; hydrogen bond O17-H···N20 2.01 Å | 1.3 |
| 3 | C1-N2-C3-C4 -60°; C1-N2-C16-O17 180°; N2-C16-O17-H37 77°; N2-C16-C18-C19 -52°; C16-C18-C19-N20 -56°; hydrogen bond O17-H···N20 2.01 Å | 2.6 |
| 4 | C1-N2-C3-C4 69°; C1-N2-C16-O17 179°; N2-C16-O17-H37 77°; N2-C16-C18-C19 -51°; C16-C18-C19-N20 123°; hydrogen bond O17-H···N24 2.00 Å | 5.4 |
| 5 | C1-N2-C3-C4 67°; C1-N2-C16-O17 179°; N2-C16-O17-H37 77°; N2-C16-C18-C19 -52°; C16-C18-C19-N20 -55°; hydrogen bond O17-H···N20 2.00 Å | 6.0 |

CN(CC#N)C1(C(=O)Nc2ccsn2)NCCCN1:

| conformer | shape | relative energy (kJ/mol) |
| --- | --- | --- |
| 1 | C1-N2-C3-C4 -61°; C1-N2-C6-C7 -50°; N2-C6-C7-O8 -79°; C6-C7-N9-C10 -175°; C7-N9-C10-C11 -1°; N2 on C6 equatorial; C7 on C6 axial | 0.0 |
| 2 | C1-N2-C3-C4 -74°; C1-N2-C6-C7 40°; N2-C6-C7-O8 -99°; C6-C7-N9-C10 -178°; C7-N9-C10-C11 2°; N2 on C6 equatorial; C7 on C6 axial | 7.0 |
| 3 | C1-N2-C3-C4 -55°; C1-N2-C6-C7 -53°; N2-C6-C7-O8 -57°; C6-C7-N9-C10 176°; C7-N9-C10-C11 5°; hydrogen bond N9-H···N15 2.06 Å | 7.6 |
| 4 | C1-N2-C3-C4 -150°; C1-N2-C6-C7 66°; N2-C6-C7-O8 -143°; C6-C7-N9-C10 176°; C7-N9-C10-C11 -6°; hydrogen bond N15-H···O8 2.16 Å | 9.8 |
| 5 | C1-N2-C3-C4 -70°; C1-N2-C6-C7 168°; N2-C6-C7-O8 147°; C6-C7-N9-C10 -174°; C7-N9-C10-C11 2°; N2 on C6 equatorial; C7 on C6 axial | 11.5 |